# Calculated bond strengths of CC(=O)Nc1ccc(C)o1 (isolated molecules, 298.15 K, ±0.5 kcal/mol)

bond	radicals formed	bond dissociation enthalpy (kcal/mol)
C-H	CC(=O)Nc1[c]cc(C)o1 + [H]	121.6
C-H	CC(=O)Nc1c[c]c(C)o1 + [H]	119.6
C-N	CC([NH])=O + Cc1cc[c]o1	117.0
C-C	CC(=O)Nc1cc[c]o1 + [CH3]	113.6
C-H	[CH2]C(=O)Nc1ccc(C)o1 + [H]	97.5
C-C	[CH3] + Cc1ccc(N[C]=O)o1	89.1
C-H	[CH2]c1ccc(NC(C)=O)o1 + [H]	85.1
N-H	CC(=O)[N]c1ccc(C)o1 + [H]	83.8
C-N	C[C]=O + Cc1ccc([NH])o1	70.1